Proton affinities (calculated, gas phase, 298.15 K, ±2 kJ/mol):

CC(C)C1CCC(N)C1:

{"ion_formed": "CC(C)C1CCC([NH3+])C1", "atom": "N", "proton_affinity_kj_per_mol": 936.0}

CC(C)C1CCC(Oc2ccccc2)C1:

{"ion_formed": "CC(C)C1CCC([OH+]c2ccccc2)C1", "atom": "O", "proton_affinity_kj_per_mol": 826.1}

CC(C)C1CCC(S(C)(=O)=O)C1:

{"ion_formed": "CC(C)C1CCC(S(C)(=O)=[OH+])C1", "atom": "O", "proton_affinity_kj_per_mol": 834.6}

CC1CCC(C#N)C1:

{"ion_formed": "CC1CCC(C#[NH+])C1", "atom": "N", "proton_affinity_kj_per_mol": 818.3}

CC1CCC(C(=O)O)C1:

{"ion_formed": "CC1CCC(C(O)=[OH+])C1", "atom": "O", "proton_affinity_kj_per_mol": 823.9}